Reaction thermochemistry, computed (gas phase, 298.15 K, machine-learned potential, ±0.03 eV)

{"reaction": "CCC1CC(C)C(=O)O1 + O=CO ⇌ CCC1CC(C(=O)O)C(=O)O1 + C", "type": "reverse of the exchange of groups with methane", "delta_h_ev": -0.317}
{"reaction": "CCC1CCC(=O)O1 + O=C=O ⇌ CCC1CC(C(=O)O)C(=O)O1", "type": "reverse of the loss of carbon dioxide", "delta_h_ev": 0.303}